Conformers (calculated, gas phase, atoms numbered as in the SMILES, hydrogens last, from a machine-learned potential, ±0.1 kcal/mol):

**CNc1ccc([C@H](O)c2nccnn2)cc1**

conformer	shape	ΔE (kcal/mol)
1	C1-N2-C3-C4 -17°; C5-C6-C7-O8 31°; C6-C7-O8-H24 -109°; C6-C7-C9-N10 -71°; hydrogen bond O8-H···N14 2.00 Å	0.00
2	C1-N2-C3-C4 164°; C5-C6-C7-O8 32°; C6-C7-O8-H24 -111°; C6-C7-C9-N10 -69°; hydrogen bond O8-H···N14 2.00 Å	0.06
3	C1-N2-C3-C4 -18°; C5-C6-C7-O8 -145°; C6-C7-O8-H24 -110°; C6-C7-C9-N10 -70°; hydrogen bond O8-H···N14 2.00 Å	0.08
4	C1-N2-C3-C4 -165°; C5-C6-C7-O8 -171°; C6-C7-O8-H24 -89°; C6-C7-C9-N10 94°; hydrogen bond O8-H···N10 2.12 Å	0.40
5	C1-N2-C3-C4 18°; C5-C6-C7-O8 -167°; C6-C7-O8-H24 -91°; C6-C7-C9-N10 95°; hydrogen bond O8-H···N10 2.11 Å	0.43

**CP(C)[C@]12CCNC[C@@H]1C2**

conformer	shape	ΔE (kcal/mol)
1	C1-P2-C4-C5 -100°	0.00
2	C1-P2-C4-C5 170°; P2 on C4 axial; C10 on C4 equatorial; C10 on C9 equatorial	0.75
3	C1-P2-C4-C5 -112°	2.11
4	C1-P2-C4-C5 162°	5.12
5	C1-P2-C4-C5 162°; P2 on C4 axial; C10 on C4 equatorial; C10 on C9 equatorial	5.80

**CC#C[C@H]1CCC=C[C@H]1c1ccc(N)cc1**

conformer	shape	ΔE (kcal/mol)
1	C8-C9-C10-C11 -146°; C12-C13-N14-H30 -157°	0.00
2	C8-C9-C10-C11 -146°; C12-C13-N14-H30 -28°	0.27
3	C8-C9-C10-C11 -56°; C12-C13-N14-H30 156°	3.05

**CC#C[C@H]1CCC=C[C@@H]1c1ccc(N)cc1**

conformer	shape	ΔE (kcal/mol)
1	C8-C9-C10-C11 -43°; C12-C13-N14-H30 -27°	0.00
2	C8-C9-C10-C11 -30°; C12-C13-N14-H30 155°	0.38
3	C8-C9-C10-C11 154°; C12-C13-N14-H30 156°	0.39

**CC(=O)NCC(=O)/C=C/S**

conformer	shape	ΔE (kcal/mol)
1	C1-C2-N4-C5 180°; C2-N4-C5-C6 -177°; N4-C5-C6-O7 0°; C5-C6-C8-C9 179°; C8-C9-S10-H19 0°	0.00
2	C1-C2-N4-C5 -180°; C2-N4-C5-C6 178°; N4-C5-C6-O7 0°; C5-C6-C8-C9 -180°; C8-C9-S10-H19 -179°	0.20
3	C1-C2-N4-C5 -180°; C2-N4-C5-C6 -179°; N4-C5-C6-O7 0°; C5-C6-C8-C9 0°; C8-C9-S10-H19 0°	0.40
4	C1-C2-N4-C5 180°; C2-N4-C5-C6 -111°; N4-C5-C6-O7 -99°; C5-C6-C8-C9 2°; C8-C9-S10-H19 178°	1.15

**CC(=O)NCC(=O)/C=C\S**

conformer	shape	ΔE (kcal/mol)
1	C1-C2-N4-C5 180°; C2-N4-C5-C6 -178°; N4-C5-C6-O7 0°; C5-C6-C8-C9 180°; C8-C9-S10-H19 0°	0.00
2	C1-C2-N4-C5 1°; C2-N4-C5-C6 178°; N4-C5-C6-O7 0°; C5-C6-C8-C9 -180°; C8-C9-S10-H19 0°	4.06
3	C1-C2-N4-C5 179°; C2-N4-C5-C6 -176°; N4-C5-C6-O7 0°; C5-C6-C8-C9 0°; C8-C9-S10-H19 180°	4.19